# Reaction enthalpies from bond strengths (computed, gas phase, 298.15 K, bond dissociation enthalpies in kJ/mol, machine-learned potential, ±1.9 kJ/mol)

O=C(O)CC1CCN1 + [H][H] → CC(=O)O + C1CNC1: ΔH -15 kJ/mol
  broken: C-C in O=C(O)CC1CCN1 360, H-H in [H][H] 435
  formed: C-H in CC(=O)O 413, C-H in C1CNC1 397

O=CC1CCN1 + ClCl → Cl + O=CC1(Cl)CCN1: ΔH -139 kJ/mol
  broken: H-C in O=CC1CCN1 327, Cl-Cl in ClCl 242
  formed: H-Cl in Cl 431, C-Cl in O=CC1(Cl)CCN1 277